## Computed enthalpies of isomers (gas phase, 298.15 K)

### C4H5NO2 (±0.014 eV)

isomer: enthalpy above the lowest of these (eV)
- C#CCC[N+](=O)[O-]: 4.116
- C=C/C=C\ON=O: 3.428
- C#C/C(CO)=N\O: 3.301
- N#CC1COOC1: 3.014
- OCc1cnoc1: 1.543
- NC(=C=O)CC=O: 1.254
- N#C[C@@H]1COCO1: 0.997
- N#CCCOC=O: 0.000

### C6H13NO3 (±0.02 eV)

- CO[C@@H]1CN(OC)CCO1: 3.698
- COCCOC(=N)COC: 2.549
- COCCC(=O)OCCN: 1.449
- COCC[C@@H](N)CC(=O)O: 0.895
- CC(=O)O[C@@H](CO)CCN: 0.831
- CCCC(O)(O)NC(C)=O: 0.000

### C7H15N3O4S (±0.011 eV)

- NN[C@@H]1CC[C@@H]2[C@H](O)[C@@H](S(N)(=O)=O)O[C@H]21: 0.530
- NN[C@@H]1CC[C@@H]2[C@H](O)[C@H](S(N)(=O)=O)O[C@H]21: 0.492
- NN[C@@H]1CC[C@H]2[C@@H](O)[C@@H](S(N)(=O)=O)O[C@@H]21: 0.451
- NN[C@@H]1CC[C@@H]2[C@H](O)[C@@H](S(N)(=O)=O)O[C@@H]21: 0.000

### C8H16O (±0.008 eV)

- CC(C)C/C=C\CCO: 0.061
- CC(C)C/C=C/CCO: 0.000

### C8H17NS (±0.009 eV)

- CSC/N=C\CC(C)(C)C: 0.147
- CSC/N=C/CC(C)(C)C: 0.000

### C9H16S (±0.009 eV)

- C=C[C@@H]1CCCC[C@@H]1SC: 0.028
- C=C[C@@H]1CCCC[C@H]1SC: 0.000

### C10H17F3N2O (±0.011 eV)

- FC(F)(F)O[C@@]12CCCNC[C@@H]1CCNC2: 0.080
- FC(F)(F)O[C@@]12CCCNC[C@H]1CCNC2: 0.000

### C9H10F3N (±0.02 eV)

- N#CC[C@@H]1CCC=C[C@H]1C(F)(F)F: 0.495
- N[C@@H](CC(F)F)c1ccc(F)cc1: 0.480
- C[C@@H](N)c1ccc(C(F)(F)F)cc1: 0.000